# Bond strengths (calculated, gas phase, 298.15 K, machine-learned potential, ±0.4 kcal/mol)

## OCC(Cl)CCl

bond: radicals formed; bond dissociation enthalpy (kcal/mol)
C-Cl: [CH2]C(Cl)CO + [Cl]; 83.4
C-Cl: OC[CH]CCl + [Cl]; 85.0
C-C: [CH2]O + Cl[CH]CCl; 86.1
C-C: OC[CH]Cl + [CH2]Cl; 88.1
C-O: [OH] + [CH2]C(Cl)CCl; 95.2
C-H: O[CH]C(Cl)CCl + [H]; 95.3
C-H: OC[C](Cl)CCl + [H]; 97.4
C-H: OCC(Cl)[CH]Cl + [H]; 97.8
O-H: [O]CC(Cl)CCl + [H]; 107.2

## CC(=O)OC(F)Cl

C-Cl: CC(=O)O[CH]F + [Cl]; 85.0
C-O: CC([O])=O + F[CH]Cl; 91.0
C-C: [CH3] + O=[C]OC(F)Cl; 95.7
C-O: C[C]=O + [O]C(F)Cl; 97.9
C-H: [CH2]C(=O)OC(F)Cl + [H]; 98.6
C-H: CC(=O)O[C](F)Cl + [H]; 101.3
C-F: CC(=O)O[CH]Cl + [F]; 114.5

## CSC(O)C(C)O

C-S: C[S] + CC(O)[CH]O; 72.5
C-S: [CH3] + CC(O)C(O)[S]; 75.3
C-C: CS[CH]O + C[CH]O; 82.8
C-C: CSC(O)[CH]O + [CH3]; 87.3
C-O: CS[CH]C(C)O + [OH]; 91.7
C-H: CSC(O)[C](C)O + [H]; 94.0
C-H: CS[C](O)C(C)O + [H]; 94.1
C-H: [CH2]SC(O)C(C)O + [H]; 94.7
C-O: C[CH]C(O)SC + [OH]; 96.2
C-H: [CH2]C(O)C(O)SC + [H]; 102.7
O-H: CSC([O])C(C)O + [H]; 103.9
O-H: CSC(O)C(C)[O] + [H]; 107.4